Calculated bond lengths and angles of CC(=O)COCOCc1ccc(N)cc1 (gas phase, atoms numbered as in the SMILES, hydrogens last)

bond	length (Å)
C1-C2	1.498
C2=O3	1.211
C2-C4	1.517
C4-O5	1.414
O5-C6	1.399
C6-O7	1.396
O7-C8	1.424
C8-C9	1.505
C9:C10	1.390
C10:C11	1.390
C11:C12	1.395
C12-N13	1.395
C12:C14	1.398
C14:C15	1.387
C15:C9	1.395
C1-H16	1.090
C1-H17	1.089
C1-H18	1.085
C4-H19	1.091
C4-H20	1.095
C6-H21	1.092
C6-H22	1.092
C8-H23	1.095
C8-H24	1.090
C10-H25	1.083
C11-H26	1.083
N13-H27	1.006
N13-H28	1.006
C14-H29	1.083
C15-H30	1.082

angle	value (degrees)
C1-C2-O3	123.4
C1-C2-C4	118.3
O3-C2-C4	118.3
C2-C4-O5	111.2
C4-O5-C6	112.4
O5-C6-O7	113.9
C6-O7-C8	114.4
O7-C8-C9	114.4
C8-C9-C10	121.0
C8-C9-C15	120.9
C10-C9-C15	118.1
C9-C10-C11	121.3
C10-C11-C12	120.3
C11-C12-N13	120.7